**Computed electron affinities of radicals (isolated molecules, 298.15 K, ±0.5 kcal/mol)**

| radical | anion | electron affinity (kcal/mol) |
| --- | --- | --- |
| CC(=O)[C]1CCC(S)C1 | CC(=O)[C-]1CCC(S)C1 | 39.4 |
| CC(=O)C1CCC([S])C1 | CC(=O)C1CCC([S-])C1 | 55.5 |
| CN(C)C([N]C(=O)c1ccccc1)N(C)C | CN(C)C([N-]C(=O)c1ccccc1)N(C)C | 70.9 |